Calculated conformers of N#CCCCN (gas phase, atoms numbered as in the SMILES, hydrogens last, ±0.004 eV):

conformer: shape | energy above the lowest (eV)
1: C2-C3-C4-C5 -65°; C3-C4-C5-N6 -62°; C4-C5-N6-H13 166° | 0.000
2: C2-C3-C4-C5 178°; C3-C4-C5-N6 -62°; C4-C5-N6-H13 171° | 0.019
3: C2-C3-C4-C5 -62°; C3-C4-C5-N6 -178°; C4-C5-N6-H13 -68° | 0.049
4: C2-C3-C4-C5 59°; C3-C4-C5-N6 60°; C4-C5-N6-H13 52° | 0.064
5: C2-C3-C4-C5 -180°; C3-C4-C5-N6 180°; C4-C5-N6-H13 -58° | 0.068

14
N#CCCCN conformer 1, 0.000 eV
N -2.14 -2.15 -0.48
C -1.15 -1.63 -0.75
C 0.11 -0.95 -1.05
C 0.79 -0.45 0.23
C -0.03 0.63 0.93
N -0.17 1.79 0.06
H -0.10 -0.10 -1.70
H 0.76 -1.64 -1.59
H 1.77 -0.04 -0.04
H 0.96 -1.28 0.91
H 0.44 0.85 1.89
H -1.03 0.24 1.14
H -0.89 2.41 0.41
H 0.69 2.32 0.04

14
N#CCCCN conformer 2, 0.019 eV
N 0.82 0.81 -3.47
C 0.28 0.54 -2.48
C -0.37 0.19 -1.21
C 0.64 -0.31 -0.18
C -0.03 -0.63 1.14
N -0.64 0.57 1.70
H -1.12 -0.57 -1.41
H -0.89 1.07 -0.83
H 1.41 0.45 -0.03
H 1.15 -1.20 -0.56
H 0.70 -1.10 1.81
H -0.83 -1.36 0.98
H -1.21 0.34 2.50
H 0.08 1.21 2.04

14
N#CCCCN conformer 3, 0.049 eV
N -0.81 -2.51 -1.66
C -0.82 -1.96 -0.65
C -0.82 -1.24 0.63
C -0.54 0.25 0.46
C 0.83 0.53 -0.13
N 1.03 1.97 -0.24
H -0.06 -1.70 1.27
H -1.79 -1.40 1.10
H -0.62 0.74 1.43
H -1.31 0.68 -0.19
H 1.59 0.13 0.54
H 0.93 -0.00 -1.09
H 0.41 2.36 -0.93
H 1.97 2.17 -0.55

14
N#CCCCN conformer 4, 0.064 eV
N 2.70 1.16 0.46
C 1.61 0.96 0.77
C 0.21 0.70 1.13
C -0.69 0.64 -0.10
C -0.28 -0.42 -1.12
N -0.28 -1.80 -0.64
H 0.18 -0.24 1.68
H -0.12 1.48 1.82
H -1.71 0.45 0.24
H -0.69 1.62 -0.59
H -0.95 -0.36 -1.97
H 0.72 -0.20 -1.49
H -1.16 -2.04 -0.22
H 0.45 -1.96 0.04